Conformers, calculated (gas phase, atoms numbered as in the SMILES, hydrogens last, ±0.1 kcal/mol)

CP(C)/C=N/CCC(=O)O:

| conformer | shape | relative energy (kcal/mol) |
| --- | --- | --- |
| 1 | C1-P2-C4-N5 -126°; C4-N5-C6-C7 -119°; N5-C6-C7-C8 69°; C6-C7-C8-O9 19°; C7-C8-O10-H22 -178° | 0.00 |
| 2 | C1-P2-C4-N5 124°; C4-N5-C6-C7 117°; N5-C6-C7-C8 -70°; C6-C7-C8-O9 -18°; C7-C8-O10-H22 178° | 0.01 |
| 3 | C1-P2-C4-N5 -24°; C4-N5-C6-C7 -132°; N5-C6-C7-C8 -61°; C6-C7-C8-O9 -142°; C7-C8-O10-H22 -4°; hydrogen bond O10-H···N5 1.80 Å | 0.43 |
| 4 | C1-P2-C4-N5 25°; C4-N5-C6-C7 -114°; N5-C6-C7-C8 71°; C6-C7-C8-O9 23°; C7-C8-O10-H22 -178° | 0.49 |
| 5 | C1-P2-C4-N5 -21°; C4-N5-C6-C7 117°; N5-C6-C7-C8 -71°; C6-C7-C8-O9 -20°; C7-C8-O10-H22 178° | 0.51 |

CP(C)/C=N\CCC(=O)O:

| conformer | shape | relative energy (kcal/mol) |
| --- | --- | --- |
| 1 | C1-P2-C4-N5 -139°; C4-N5-C6-C7 -123°; N5-C6-C7-C8 70°; C6-C7-C8-O9 16°; C7-C8-O10-H22 -178° | 0.00 |
| 2 | C1-P2-C4-N5 72°; C4-N5-C6-C7 144°; N5-C6-C7-C8 63°; C6-C7-C8-O9 139°; C7-C8-O10-H22 4°; hydrogen bond O10-H···N5 1.82 Å | 0.32 |
| 3 | C1-P2-C4-N5 -76°; C4-N5-C6-C7 121°; N5-C6-C7-C8 63°; C6-C7-C8-O9 145°; C7-C8-O10-H22 2°; hydrogen bond O10-H···N5 1.81 Å | 1.07 |
| 4 | C1-P2-C4-N5 71°; C4-N5-C6-C7 -114°; N5-C6-C7-C8 -175°; C6-C7-C8-O9 2°; C7-C8-O10-H22 -180° | 1.64 |

CP(C)/C=N/Cc1ccco1:

| conformer | shape | relative energy (kcal/mol) |
| --- | --- | --- |
| 1 | C1-P2-C4-N5 122°; C4-N5-C6-C7 107°; N5-C6-C7-C8 109° | 0.00 |
| 2 | C1-P2-C4-N5 -23°; C4-N5-C6-C7 111°; N5-C6-C7-C8 109° | 0.22 |
| 3 | C1-P2-C4-N5 126°; C4-N5-C6-C7 123°; N5-C6-C7-C8 0° | 0.36 |
| 4 | C1-P2-C4-N5 -26°; C4-N5-C6-C7 -127°; N5-C6-C7-C8 -3° | 0.36 |
| 5 | C1-P2-C4-N5 127°; C4-N5-C6-C7 -119°; N5-C6-C7-C8 6° | 0.49 |

CP(C)/C=N\Cc1ccco1:

| conformer | shape | relative energy (kcal/mol) |
| --- | --- | --- |
| 1 | C1-P2-C4-N5 -152°; C4-N5-C6-C7 -105°; N5-C6-C7-C8 -107° | 0.00 |
| 2 | C1-P2-C4-N5 174°; C4-N5-C6-C7 -107°; N5-C6-C7-C8 -4° | 0.05 |
| 3 | C1-P2-C4-N5 -108°; C4-N5-C6-C7 88°; N5-C6-C7-C8 -111° | 0.62 |

CP(C)/C=N\Cc1ccncc1:

| conformer | shape | relative energy (kcal/mol) |
| --- | --- | --- |
| 1 | C1-P2-C4-N5 -73°; C4-N5-C6-C7 108°; N5-C6-C7-C8 -175° | 0.00 |
| 2 | C1-P2-C4-N5 -74°; C4-N5-C6-C7 109°; N5-C6-C7-C8 -165° | 0.02 |
| 3 | C1-P2-C4-N5 175°; C4-N5-C6-C7 -108°; N5-C6-C7-C8 159° | 0.05 |
| 4 | C1-P2-C4-N5 161°; C4-N5-C6-C7 88°; N5-C6-C7-C8 -136° | 0.33 |

CP(C)C/N=C/C(=O)O:

| conformer | shape | relative energy (kcal/mol) |
| --- | --- | --- |
| 1 | C1-P2-C4-N5 53°; P2-C4-N5-C6 -105°; N5-C6-C7-O8 -179°; C6-C7-O9-H19 0°; hydrogen bond O9-H···N5 2.04 Å | 0.00 |
| 2 | C1-P2-C4-N5 -74°; P2-C4-N5-C6 113°; N5-C6-C7-O8 -179°; C6-C7-O9-H19 0°; hydrogen bond O9-H···N5 2.04 Å | 1.05 |
| 3 | C1-P2-C4-N5 -51°; P2-C4-N5-C6 180°; N5-C6-C7-O8 -180°; C6-C7-O9-H19 0°; hydrogen bond O9-H···N5 2.04 Å | 3.33 |
| 4 | C1-P2-C4-N5 -170°; P2-C4-N5-C6 -107°; N5-C6-C7-O8 178°; C6-C7-O9-H19 180° | 3.91 |